## Electron affinities of radicals, calculated (gas phase, 298.15 K, ±2 kJ/mol)

radical                     anion                        electron affinity (kJ/mol)
[O]c1cccc2cc(Cl)[nH]c12     [O-]c1cccc2cc(Cl)[nH]c12     222.9
[S]c1cc2cccc(C3CC3)c2[nH]1  [S-]c1cc2cccc(C3CC3)c2[nH]1  227.6
SC1=Cc2cccc(C3CC3)c2[N]1    Sc1cc2cccc(C3CC3)c2[n-]1     248.2
Oc1cccc2c1[N]C(Cl)=C2       Oc1cccc2cc(Cl)[n-]c12        276.0